Enthalpies of homolysis, computed (isolated molecules, 298.15 K, some bonds left out, machine-learned potential, ±0.6 kcal/mol):

CSc1ccc2cc(OC(C)=O)oc2c1

| bond | radicals formed | enthalpy of homolysis (kcal/mol) |
| --- | --- | --- |
| C-H | CSc1ccc2[c]c(OC(C)=O)oc2c1 + [H] | 121.1 |
| C-H | CSc1[c]c2oc(OC(C)=O)cc2cc1 + [H] | 114.7 |
| C-H | CSc1c[c]c2cc(OC(C)=O)oc2c1 + [H] | 113.6 |
| C-H | CSc1[c]cc2cc(OC(C)=O)oc2c1 + [H] | 112.9 |
| C-O | CSc1ccc2c[c]oc2c1 + CC([O])=O | 106.8 |
| C-H | [CH2]C(=O)Oc1cc2ccc(SC)cc2o1 + [H] | 98.4 |
| C-C | CSc1ccc2cc(O[C]=O)oc2c1 + [CH3] | 96.5 |
| C-H | [CH2]Sc1ccc2cc(OC(C)=O)oc2c1 + [H] | 93.7 |
| C-S | C[S] + CC(=O)Oc1cc2cc[c]cc2o1 | 86.5 |
| C-S | [CH3] + CC(=O)Oc1cc2ccc([S])cc2o1 | 65.2 |
| C-O | CSc1ccc2cc([O])oc2c1 + C[C]=O | 53.2 |

CSc1ccc2cc(S)oc2c1

| bond | radicals formed | enthalpy of homolysis (kcal/mol) |
| --- | --- | --- |
| C-H | CSc1ccc2[c]c(S)oc2c1 + [H] | 120.5 |
| C-H | CSc1[c]c2oc(S)cc2cc1 + [H] | 114.8 |
| C-H | CSc1c[c]c2cc(S)oc2c1 + [H] | 113.5 |
| C-H | CSc1[c]cc2cc(S)oc2c1 + [H] | 113.2 |
| C-S | CSc1ccc2c[c]oc2c1 + [SH] | 94.8 |
| C-H | [CH2]Sc1ccc2cc(S)oc2c1 + [H] | 93.9 |
| C-S | C[S] + Sc1cc2cc[c]cc2o1 | 86.7 |
| S-H | CSc1ccc2cc([S])oc2c1 + [H] | 71.8 |

CSc1ccc2cc([N+](=O)[O-])oc2c1

| bond | radicals formed | enthalpy of homolysis (kcal/mol) |
| --- | --- | --- |
| C-H | CSc1ccc2[c]c([N+](=O)[O-])oc2c1 + [H] | 122.1 |
| C-H | CSc1[c]c2oc([N+](=O)[O-])cc2cc1 + [H] | 115.4 |
| C-H | CSc1c[c]c2cc([N+](=O)[O-])oc2c1 + [H] | 114.1 |
| C-H | CSc1[c]cc2cc([N+](=O)[O-])oc2c1 + [H] | 113.6 |
| C-H | [CH2]Sc1ccc2cc([N+](=O)[O-])oc2c1 + [H] | 94.5 |
| C-S | C[S] + O=[N+]([O-])c1cc2cc[c]cc2o1 | 87.3 |
| C-N | CSc1ccc2c[c]oc2c1 + O=[N+][O-] | 75.3 |
| C-S | [CH3] + O=[N+]([O-])c1cc2ccc([S])cc2o1 | 68.2 |

CSc1ccc2ccoc2c1

| bond | radicals formed | enthalpy of homolysis (kcal/mol) |
| --- | --- | --- |
| C-H | CSc1ccc2[c]coc2c1 + [H] | 120.1 |
| C-H | CSc1ccc2c[c]oc2c1 + [H] | 119.7 |
| C-H | CSc1[c]c2occc2cc1 + [H] | 114.6 |
| C-H | CSc1c[c]c2ccoc2c1 + [H] | 113.4 |
| C-H | CSc1[c]cc2ccoc2c1 + [H] | 113.1 |
| C-H | [CH2]Sc1ccc2ccoc2c1 + [H] | 93.9 |
| C-S | C[S] + [c]1ccc2ccoc2c1 | 86.5 |
| C-S | [CH3] + [S]c1ccc2ccoc2c1 | 66.0 |

Cc1cc2ccc(Br)cc2o1

| bond | radicals formed | enthalpy of homolysis (kcal/mol) |
| --- | --- | --- |
| C-H | Cc1[c]c2ccc(Br)cc2o1 + [H] | 120.3 |
| C-H | Cc1cc2ccc(Br)[c]c2o1 + [H] | 116.2 |
| C-H | Cc1cc2c[c]c(Br)cc2o1 + [H] | 114.4 |
| C-C | [CH3] + Brc1ccc2c[c]oc2c1 | 113.9 |
| C-H | Cc1cc2[c]cc(Br)cc2o1 + [H] | 113.5 |
| C-H | [CH2]c1cc2ccc(Br)cc2o1 + [H] | 86.8 |
| C-Br | Cc1cc2cc[c]cc2o1 + [Br] | 82.2 |

Cc1cc2ccc(C#N)cc2o1

| bond | radicals formed | enthalpy of homolysis (kcal/mol) |
| --- | --- | --- |
| C-C | Cc1cc2cc[c]cc2o1 + [C]#N | 134.6 |
| C-H | Cc1[c]c2ccc(C#N)cc2o1 + [H] | 120.5 |
| C-H | Cc1cc2ccc(C#N)[c]c2o1 + [H] | 116.8 |
| C-H | Cc1cc2c[c]c(C#N)cc2o1 + [H] | 114.9 |
| C-C | [CH3] + N#Cc1ccc2c[c]oc2c1 | 114.4 |
| C-H | Cc1cc2[c]cc(C#N)cc2o1 + [H] | 114.0 |
| C-H | [CH2]c1cc2ccc(C#N)cc2o1 + [H] | 87.1 |

Cc1cc2ccc(C(C)(C)C)cc2o1

| bond | radicals formed | enthalpy of homolysis (kcal/mol) |
| --- | --- | --- |
| C-H | Cc1[c]c2ccc(C(C)(C)C)cc2o1 + [H] | 119.9 |
| C-H | Cc1cc2ccc(C(C)(C)C)[c]c2o1 + [H] | 113.6 |
| C-C | [CH3] + CC(C)(C)c1ccc2c[c]oc2c1 | 113.2 |
| C-H | Cc1cc2[c]cc(C(C)(C)C)cc2o1 + [H] | 113.0 |
| C-H | Cc1cc2c[c]c(C(C)(C)C)cc2o1 + [H] | 111.8 |
| C-H | [CH2]C(C)(C)c1ccc2cc(C)oc2c1 + [H] | 102.2 |
| C-C | Cc1cc2cc[c]cc2o1 + C[C](C)C | 98.5 |
| C-H | [CH2]c1cc2ccc(C(C)(C)C)cc2o1 + [H] | 86.5 |
| C-C | C[C](C)c1ccc2cc(C)oc2c1 + [CH3] | 75.6 |

Cc1cc2ccc(C(F)(F)F)cc2o1

| bond | radicals formed | enthalpy of homolysis (kcal/mol) |
| --- | --- | --- |
| C-H | Cc1[c]c2ccc(C(F)(F)F)cc2o1 + [H] | 120.4 |
| C-F | Cc1cc2ccc([C](F)F)cc2o1 + [F] | 119.3 |
| C-H | Cc1cc2ccc(C(F)(F)F)[c]c2o1 + [H] | 116.5 |
| C-H | Cc1cc2c[c]c(C(F)(F)F)cc2o1 + [H] | 114.6 |
| C-C | [CH3] + FC(F)(F)c1ccc2c[c]oc2c1 | 114.1 |
| C-H | Cc1cc2[c]cc(C(F)(F)F)cc2o1 + [H] | 113.9 |
| C-C | Cc1cc2cc[c]cc2o1 + F[C](F)F | 111.2 |
| C-H | [CH2]c1cc2ccc(C(F)(F)F)cc2o1 + [H] | 87.2 |